## Calculated tautomeric equilibria (gas phase, 298.15 K, ±2 kJ/mol)

| tautomer A | tautomer B | ΔH (A to B) (kJ/mol) | ΔG (A to B) (kJ/mol) | B at equilibrium (%) |
| --- | --- | --- | --- | --- |
| O=C(c1ccccc1)C1CC1 | OC(=C1CC1)c1ccccc1 | 91 | 90 | <1 |
| NCCCCCCC(N)=O | N=C(O)CCCCCCN | 49 | 52 | <1 |
| NCCCCCCC(N)=O | NCCCCCC=C(N)O | 98 | 97 | <1 |
| C=Cc1nc2ccc(C=O)cc2[nH]1 | C=CC1=NC2=CC(C=O)C=CC2=N1 | 152 | 150 | <1 |
| C=Cc1nc2ccc(C=O)cc2[nH]1 | C=Cc1nc2cc(C=O)ccc2[nH]1 | 0 | 0 | 46 |
| C=Cc1nc2ccc(C=O)cc2[nH]1 | CC=C1N=c2ccc(C=O)cc2=N1 | 96 | 96 | <1 |
| C=Cc1nc2ccc(C=O)cc2[nH]1 | C=CC1=Nc2cc(=CO)ccc2=N1 | 120 | 121 | <1 |
| C=CC(F)OC(=O)CCN | C=CC(F)OC(O)=CCN | 85 | 88 | <1 |
| CC(=O)Nc1cc2cccc(S)c2[nH]1 | C=C(O)NC1=Nc2c(S)cccc2C1 | 95 | 99 | <1 |
| CC(=O)Nc1cc2cccc(S)c2[nH]1 | CC(O)=NC1=Nc2c(S)cccc2C1 | 35 | 39 | <1 |
| CC(=O)Nc1cc2cccc(S)c2[nH]1 | C=C(O)Nc1cc2cccc(S)c2[nH]1 | 110 | 111 | <1 |
| CC(=O)Nc1cc2cccc(S)c2[nH]1 | C=C(O)N=C1Cc2cccc(S)c2N1 | 110 | 112 | <1 |
| CN(C)C1CC(Cl)OC1=O | CN(C)C1=C(O)OC(Cl)C1 | 91 | 88 | <1 |
| CN(CO)C(=O)CC=O | CN(CO)C(O)=CC=O | 3 | 7 | 5 |
| CN(CO)C(=O)CC=O | CN(CO)C(=O)C=CO | -16 | -12 | >99 |
| CC(=O)C1CCN1 | CC(O)=C1CCN1 | 44 | 44 | <1 |
| CC(=O)C1CCN1 | C=C(O)C1CCN1 | 37 | 41 | <1 |